## Geometry (computed, gas phase, Å, at the energy minimum)

### N#C[C@@H]1C[C@H](F)C[C@@H](CS(N)(=O)=O)C1, C8H13FN2O2S

27
C8H13FN2O2S
C -0.9684 -0.0941 0.8065
C -0.0229 -0.2467 -0.3822
H 0.2559 -1.9017 2.5808
N -0.1848 2.0889 -2.4662
H -1.5521 -1.0125 0.9220
C 0.8902 -1.4506 -0.1496
H 2.2837 -2.1978 1.3156
H 0.6111 0.6415 -0.4494
H -0.0374 2.3926 -3.4173
H 0.2890 -2.3628 -0.0849
C -0.1776 0.1339 2.1011
O -1.9115 0.7953 -3.6840
O -2.3722 1.6087 -1.3751
H -0.0739 -0.7481 -2.4920
F 2.5894 -0.2548 0.9568
H -0.8716 0.1644 2.9422
H -0.2344 2.8516 -1.8061
H 1.4682 -0.7792 3.1920
C 0.4668 1.4537 2.0579
H -1.5821 -1.1132 -1.6427
C 1.6871 -1.3036 1.1312
N 0.9292 2.5119 2.0007
C 0.8255 -1.0013 2.3414
C -0.7525 -0.4065 -1.7105
H 1.5878 -1.5732 -0.9788
S -1.4750 1.0809 -2.3553
H -1.6677 0.7225 0.6460

Rotational constants (GHz): 1.104, 0.382, 0.350

### N#C[C@@H]1C[C@H](F)C[C@H](CS(N)(=O)=O)C1, C8H13FN2O2S

27
C8H13FN2O2S
O -2.8500 1.6893 -0.4933
S -2.1771 1.7285 0.7670
H -2.8763 3.8358 0.7723
H -0.2053 2.5060 -0.1610
H 0.5138 -0.7632 1.4538
C -0.1349 -0.8926 0.5826
N 0.2122 -4.2562 1.3468
H -2.6747 3.2235 2.3251
H 1.1716 -0.8589 -2.5016
H 2.0303 -2.8419 -1.3226
O -2.5039 0.8103 1.8122
N -2.3239 3.2467 1.3786
C 1.7341 -1.9671 -0.7460
H 2.4379 -1.8544 0.0807
C 0.2459 -3.3257 0.6613
H -1.1471 -1.0334 0.9556
C -0.0488 0.3496 -0.3036
H -0.3761 -2.3001 -1.0233
F 3.0988 -0.5603 -2.0584
C 0.3151 -2.1368 -0.1913
C 1.7933 -0.7288 -1.6117
H 1.4246 1.3752 -1.5204
C -0.4362 1.6261 0.4386
C 1.3687 0.5111 -0.8577
H 0.0745 1.7111 1.3983
H -0.7387 0.2315 -1.1456
H 2.0723 0.6747 -0.0363

Rotational constants (GHz): 0.908, 0.346, 0.269

### N#C[C@@H]1C[C@@H](N[C@@]2(SC(F)(F)F)C[C@@H](F)SN2)C[C@@H](CCO)NN1, C12H19F4N5OS2

43
C12H19F4N5OS2
C 1.0359 1.1013 3.7255
C -1.1334 0.8961 -0.9319
C -0.8519 0.7337 -2.4389
C 1.6536 -3.3538 -2.0488
C -3.5115 0.4893 2.2227
F -4.7709 0.8885 2.4002
C -0.8081 1.3336 2.1365
C 2.4859 -2.1359 -1.6746
H -0.8319 0.0642 3.9332
N 1.1682 -0.4426 -2.8166
H 1.3898 1.3958 4.7094
H -2.0641 0.3795 -0.6986
H 3.0035 -2.3409 -0.7349
H -0.9276 1.8063 4.2334
S -2.5361 1.9757 1.9251
H -1.1788 -0.2507 -2.7721
H 3.2559 -1.9874 -2.4366
F -3.5033 -0.3705 1.2097
N 0.5414 0.8311 -2.8662
H -1.2903 1.9505 -0.7071
H -0.4049 3.3365 2.2239
H 0.1001 -0.4300 1.8470
C -1.6512 1.7263 -3.1782
H 0.7969 1.0947 -0.0236
H 2.3012 -4.2279 -2.0969
F -3.1365 -0.1851 3.3119
H -0.2201 -1.6292 -0.8643
C 1.6940 -0.8376 -1.5055
N -2.2947 2.5199 -3.7188
N -0.5187 0.1857 1.3397
S 1.5692 2.2713 2.4446
O 1.0379 -3.2401 -3.3171
F 1.5887 -0.1521 3.4706
H 2.3845 -0.0674 -1.1272
H 0.6866 -2.3428 -3.3795
N -0.0039 2.5168 1.7763
H 0.9070 -3.5494 -1.2716
C -0.4751 1.0385 3.6087
C -0.0192 0.3635 -0.0298
C 0.5671 -0.9751 -0.4837
H 0.9982 -1.4734 0.3892
H 1.9239 -0.4140 -3.4903
H 1.0431 1.5069 -2.2948

Rotational constants (GHz): 0.240, 0.143, 0.120

### N#C[C@@H]1C[C@@H](NO)C[C@H]2O[C@@]12S(=O)(=O)Nc1cnc(Br)nn1, C10H11BrN6O4S

33
C10H11BrN6O4S
C -1.2013 -1.5982 -0.7500
H -2.9212 -1.7798 0.5287
H -1.7975 0.4616 0.8681
O 0.5525 -1.7705 -3.1725
C -1.8927 -0.6036 -1.5772
C 2.1966 3.4229 -0.0858
C 0.2819 -1.2797 -0.6250
N -2.2781 -0.2968 2.6904
H 0.2186 0.6749 2.0862
H 1.8044 -0.2029 0.5183
H -3.2619 -0.2459 2.4439
H 3.3778 1.3932 -2.2999
C 1.3098 1.5950 -1.6677
H -1.9191 -1.2712 4.2767
N 0.4455 2.2279 -0.8942
S 1.1607 -0.9762 -2.1638
H 0.2028 -1.0131 2.5958
H -1.4683 -2.5580 1.1539
O 0.9622 -2.1115 0.2801
C -0.0271 -0.3384 1.7698
C -1.5153 -0.4201 1.4535
H -1.2840 -2.5573 -1.2647
H -0.1944 0.7216 -2.7252
N 0.8943 3.1890 -0.0808
O -2.1766 -1.5482 3.3953
C -1.8423 -1.6738 0.6439
N 3.1316 2.8335 -0.8368
C 0.8508 -0.7112 0.6056
N -2.4206 0.1996 -2.2204
C 2.6785 1.9051 -1.6548
N 0.7945 0.5987 -2.5202
O 2.5529 -1.0096 -1.8769
Br 2.7849 4.7429 1.1058

Rotational constants (GHz): 0.303, 0.146, 0.115

### N#C[C@@H]1C[C@@H](NO)Cc2cnccc21, C10H11N3O

25
C10H11N3O
H 2.1593 -0.5847 -1.8251
C 1.4917 -0.4244 -0.9728
H 2.0045 1.6670 -0.8765
H -2.1130 1.6069 1.7183
C -2.0337 0.6532 1.2141
N -0.5398 3.8169 0.3434
O 3.4674 -0.2209 0.2462
C -0.9235 0.3566 0.4275
C 1.1111 1.0472 -0.9146
N -3.0220 -1.4780 0.7353
C -0.1993 2.7118 0.3378
N 2.1583 -0.8143 0.2688
H 0.8659 1.1658 1.2059
C -0.8820 -0.8778 -0.2157
C -1.9584 -1.7445 -0.0179
H 2.3491 -1.8099 0.2133
H -3.9181 -0.0722 1.9415
C 0.2447 -1.2819 -1.1322
H -1.9507 -2.7153 -0.5021
C 0.2448 1.3163 0.3192
H 3.5366 0.1897 1.1105
H 0.5590 1.3113 -1.8179
H -0.0916 -1.1988 -2.1681
H 0.4868 -2.3358 -0.9751
C -3.0472 -0.2841 1.3361

Rotational constants (GHz): 0.932, 0.618, 0.420

### N#C[C@@H]1C[C@H](NO)Cc2cnccc21, C10H11N3O

25
C10H11N3O
C -0.3364 1.5963 0.0621
H -0.3265 -3.2591 0.7719
H -2.2339 3.7807 -0.5562
O -1.6408 3.5262 0.1537
N 2.8098 -2.1724 0.2325
C 0.4644 -2.5568 0.5451
C 1.0220 1.0858 -0.3871
H -0.3601 1.6789 1.1568
N -2.9848 -2.4584 -0.5104
C 1.7830 -2.9813 0.5130
C -1.4189 0.6313 -0.3838
H 1.0901 1.2104 -1.4718
C -1.2494 -0.6960 0.3583
H 3.3567 -0.2577 -0.2612
C 2.5154 -0.9033 -0.0333
C 0.1722 -1.2229 0.2717
C 1.2267 -0.3653 -0.0352
H -1.3357 0.4705 -1.4606
H -2.4038 1.0452 -0.1757
H 2.0310 -4.0131 0.7226
N -0.5521 2.9027 -0.5473
H 0.2431 3.4888 -0.3105
H 1.8225 1.6836 0.0539
H -1.4780 -0.5291 1.4157
C -2.2166 -1.6854 -0.1243

Rotational constants (GHz): 1.006, 0.536, 0.362